A distorted molecule: calculated positions (bohr), relaxed positions (bohr), forces (hartree/bohr, ±0.00018) and work on the way back, half of force times distance (hartree); atoms in the order of the SMILES, hydrogens last

C#CCC(=O)/C(C)=C/C=C:

20
positions, relaxed positions, forces, work
C 4.302 0.891 -4.672 4.263 0.736 -4.553 -0.0133 0.0236 0.0117 -0.0009
C 3.488 2.352 -2.904 3.416 2.024 -2.879 0.1138 -0.1691 -0.2447 0.0206
C 2.398 3.184 -0.974 2.410 3.556 -0.815 -0.0631 0.1795 0.2049 0.0493
C 2.083 1.830 1.681 2.067 2.050 1.631 0.0713 0.0559 0.0329 0.0048
O 3.545 2.516 3.573 3.387 2.550 3.442 -0.0650 -0.0360 -0.0791 0.0097
C 0.079 0.077 1.884 0.124 0.036 1.802 -0.0466 -0.0500 0.0454 -0.0019
C -0.182 -1.406 4.653 0.039 -1.305 4.292 0.0960 -0.0708 -0.1740 0.0384
C -1.620 -0.564 -0.013 -1.400 -0.440 -0.187 0.3269 0.3032 -0.0200 0.0565
C -3.118 -2.133 -0.436 -3.389 -2.319 -0.308 -0.2051 -0.2672 0.1334 0.0612
C -4.694 -2.794 -2.008 -4.787 -2.657 -2.394 -0.0959 0.0163 -0.2448 0.0528
H 4.955 -0.354 -6.530 5.018 -0.396 -6.027 -0.0202 0.0465 0.0656 0.0149
H 3.997 5.211 -0.300 3.717 5.078 -0.369 -0.0444 -0.0521 -0.0105 0.0100
H 0.573 4.412 -1.263 0.614 4.395 -1.381 0.0294 -0.0263 0.0007 0.0008
H -0.297 0.009 5.753 -0.322 0.038 5.808 -0.0211 0.0889 0.0976 0.0042
H -1.645 -2.644 3.959 -1.402 -2.764 4.340 -0.0016 -0.0115 0.0320 0.0066
H 2.059 -2.120 4.510 1.866 -2.162 4.696 -0.0668 0.0046 0.0198 0.0082
H -0.803 0.503 -2.106 -1.139 0.641 -1.906 -0.0309 -0.0249 0.0544 0.0089
H -3.869 -3.380 1.321 -3.747 -3.480 1.334 0.0272 0.0217 -0.0155 0.0005
H -4.467 -1.609 -4.233 -4.468 -1.526 -4.066 -0.0031 -0.0276 0.0603 0.0039
H -6.283 -4.031 -2.469 -6.266 -4.061 -2.471 0.0125 -0.0047 0.0299 0.0001

Sum of the work: 0.3487 hartree. Energy above the relaxed shape: 0.3668 hartree